**Computed isomers (gas phase, 298.15 K)**

C12H12BrN (±3 kJ/mol):

{"isomer": "CC(C)c1ccc2ccc(Br)cc2n1", "enthalpy_above_the_lowest_of_these_kj_per_mol": 0}
{"isomer": "CC(C)c1ccc2ccc(Br)nc2c1", "enthalpy_above_the_lowest_of_these_kj_per_mol": 2}
{"isomer": "CN(C)c1ccc2cccc(Br)c2c1", "enthalpy_above_the_lowest_of_these_kj_per_mol": 52}
{"isomer": "CN(C)c1cccc2ccc(Br)cc12", "enthalpy_above_the_lowest_of_these_kj_per_mol": 58}

C8H17PS (±1.9 kJ/mol):

{"isomer": "CP(C)[C@@H]1CC[C@H](S)CC1", "enthalpy_above_the_lowest_of_these_kj_per_mol": 0}
{"isomer": "C[C@H]1CSCC[C@H]1P(C)C", "enthalpy_above_the_lowest_of_these_kj_per_mol": 9}
{"isomer": "CP(C)[C@H]1CCCSCC1", "enthalpy_above_the_lowest_of_these_kj_per_mol": 28}

C9H14OS (±0.9 kJ/mol):

{"isomer": "C=C(/C=C/[S@](C)=O)C1CCC1", "enthalpy_above_the_lowest_of_these_kj_per_mol": 0}
{"isomer": "C=C(/C=C\\[S@](C)=O)C1CCC1", "enthalpy_above_the_lowest_of_these_kj_per_mol": 21}

C9H13FN2OS (±1 kJ/mol):

{"isomer": "C#C[C@]1([C@@H](N)NC(C)=O)CC[C@@H](F)S1", "enthalpy_above_the_lowest_of_these_kj_per_mol": 0}
{"isomer": "C#C[C@]1([C@@H](N)NC(C)=O)CC[C@H](F)S1", "enthalpy_above_the_lowest_of_these_kj_per_mol": 2}
{"isomer": "C#C[C@]1([C@H](N)NC(C)=O)CC[C@H](F)S1", "enthalpy_above_the_lowest_of_these_kj_per_mol": 5}
{"isomer": "C#C[C@]1([C@H](N)NC(C)=O)CC[C@@H](F)S1", "enthalpy_above_the_lowest_of_these_kj_per_mol": 7}

C10H17NO (±0.9 kJ/mol):

{"isomer": "C=C[C@H](OC/C=C/CN)C(=C)C", "enthalpy_above_the_lowest_of_these_kj_per_mol": 0}
{"isomer": "C=C[C@H](OC/C=C\\CN)C(=C)C", "enthalpy_above_the_lowest_of_these_kj_per_mol": 6}

C6H13N (±1.4 kJ/mol):

{"isomer": "CC(C)(C)CC=N", "enthalpy_above_the_lowest_of_these_kj_per_mol": 0}
{"isomer": "C=C(C)[C@H](N)CC", "enthalpy_above_the_lowest_of_these_kj_per_mol": 22}
{"isomer": "CC/C(C)=C\\CN", "enthalpy_above_the_lowest_of_these_kj_per_mol": 35}
{"isomer": "C[C@H](N)C1CCC1", "enthalpy_above_the_lowest_of_these_kj_per_mol": 49}
{"isomer": "CC(C)=CN(C)C", "enthalpy_above_the_lowest_of_these_kj_per_mol": 79}

C14H13NO3 (±1.2 kJ/mol):

{"isomer": "C=C[C@H](O/C=C\\OC(C)=O)c1ccc(C#N)cc1", "enthalpy_above_the_lowest_of_these_kj_per_mol": 0}
{"isomer": "C=C[C@H](O/C=C/OC(C)=O)c1ccc(C#N)cc1", "enthalpy_above_the_lowest_of_these_kj_per_mol": 1}

C11H10Cl2 (±1 kJ/mol):

{"isomer": "Cl/C(=C/c1ccc(Cl)cc1)C1CC1", "enthalpy_above_the_lowest_of_these_kj_per_mol": 0}
{"isomer": "Cl/C(=C\\c1ccc(Cl)cc1)C1CC1", "enthalpy_above_the_lowest_of_these_kj_per_mol": 2}